Bond dissociation enthalpies (computed, gas phase, 298.15 K, from a machine-learned potential, ±0.5 kcal/mol)

NS(=O)(=O)C1(CO)CC2CCOC2N1

| bond | radicals formed | bond dissociation enthalpy (kcal/mol) |
| --- | --- | --- |
| N-S | [NH2] (amino radical) + O=[S](=O)C1(CO)CC2CCOC2N1 | 71.0 |
| C-S | N[S](=O)=O + OC[C]1CC2CCOC2N1 | 70.6 |
| C-C | NS(=O)(=O)[C]1CC2CCOC2N1 + [CH2]O | 80.6 |
| C-O | [CH2]C1(S(N)(=O)=O)CC2CCOC2N1 + [OH] (hydroxyl radical) | 95.5 |
| N-H | [NH]S(=O)(=O)C1(CO)CC2CCOC2N1 + [H] (hydrogen atom) | 106.5 |
| C-H | NS(=O)(=O)C1([CH]O)CC2CCOC2N1 + [H] (hydrogen atom) | 94.8 |
| O-H | NS(=O)(=O)C1(C[O])CC2CCOC2N1 + [H] (hydrogen atom) | 106.8 |
| C-H | NS(=O)(=O)C1(CO)[CH]C2CCOC2N1 + [H] (hydrogen atom) | 98.5 |
| C-H | NS(=O)(=O)C1(CO)C[C]2CCOC2N1 + [H] (hydrogen atom) | 101.7 |
| C-H | NS(=O)(=O)C1(CO)CC2[CH]COC2N1 + [H] (hydrogen atom) | 99.8 |
| C-H | NS(=O)(=O)C1(CO)CC2C[CH]OC2N1 + [H] (hydrogen atom) | 95.3 |
| C-H | NS(=O)(=O)C1(CO)CC2CCO[C]2N1 + [H] (hydrogen atom) | 97.2 |
| N-H | NS(=O)(=O)C1(CO)CC2CCOC2[N]1 + [H] (hydrogen atom) | 100.9 |

O=C(O)c1cc(Br)n[nH]1

| bond | radicals formed | bond dissociation enthalpy (kcal/mol) |
| --- | --- | --- |
| C-O | O=[C]c1cc(Br)n[nH]1 + [OH] (hydroxyl radical) | 111.0 |
| C-C | O=[C]O + Brc1c[c][nH]n1 | 113.3 |
| C-Br | O=C(O)c1c[c]n[nH]1 + [Br] (bromine atom) | 84.7 |
| O-H | [O]C(=O)c1cc(Br)n[nH]1 + [H] (hydrogen atom) | 112.7 |
| C-H | O=C(O)c1[c]c(Br)n[nH]1 + [H] (hydrogen atom) | 122.8 |
| N-H | O=C(O)C1=CC(Br)=N[N]1 + [H] (hydrogen atom) | 109.0 |